Electron affinities of radicals, calculated (isolated molecules, 298.15 K, from a machine-learned potential, ±0.02 eV):

radical: anion, electron affinity (eV)
CC1=N[N]N=C1Br: Cc1n[n-]nc1Br, 3.538
CC1=N[N]N=C1C#N: Cc1n[n-]nc1C#N, 4.186